# Computed enthalpies of isomers of C11H9F3N2O2 (gas phase, 298.15 K, ±3 kJ/mol)

isomer                                       enthalpy above the lowest of these (kJ/mol)
Nc1ccc([C@@H]2C(=O)NC(=O)[C@H]2C(F)(F)F)cc1  0.0
N#C[C@@](O)(CC(N)=O)c1ccc(C(F)(F)F)cc1       76.0
N#CCN[C@@H](C(=O)O)c1ccc(C(F)(F)F)cc1        107.2
O[C@@H](c1ccccc1OC(F)(F)F)n1cccn1            184.7
FC(F)(F)Oc1nnc(CCc2ccccc2)o1                 205.0